Acidities, computed (isolated molecules, 298.15 K, machine-learned potential, ±0.4 kcal/mol)

OC=CC[SiH3]

ion formed: atom; deprotonation enthalpy (kcal/mol)
- [O-]C=CC[SiH3]: O; 351.2

[SiH3]CC=CS

- [SiH3]CC=C[S-]: S; 340.7

OB(O)C=CCl

- [O-]B(O)C=CCl: O; 350.6

C#CC=CC

- [C-]#CC=CC: C; 374.8

C#CC=CCC(=O)OC

- C#CC=C[CH-]C(=O)OC: C; 346.0
- [C-]#CC=CCC(=O)OC: C; 368.9